Computed bond strengths (isolated molecules, 298.15 K, ±0.02 eV):

N=CCc1ccc([N+](=O)[O-])cc1

bond	radicals formed	bond dissociation enthalpy (eV)
C-C	[CH]=N + [CH2]c1ccc([N+](=O)[O-])cc1	3.300
C-C	[CH2]C=N + O=[N+]([O-])c1cc[c]cc1	4.036
N-H	[N]=CCc1ccc([N+](=O)[O-])cc1 + [H]	3.927
C-H	N=[C]Cc1ccc([N+](=O)[O-])cc1 + [H]	4.178
C-H	N=C[CH]c1ccc([N+](=O)[O-])cc1 + [H]	3.551
C-H	N=CCc1[c]cc([N+](=O)[O-])cc1 + [H]	4.918
C-H	N=CCc1c[c]c([N+](=O)[O-])cc1 + [H]	5.007
C-N	N=CCc1cc[c]cc1 + O=[N+][O-]	3.204

CS(=O)(=O)c1ccc(CN)cc1

bond	radicals formed	bond dissociation enthalpy (eV)
C-S	[CH3] + NCc1ccc([S](=O)=O)cc1	3.105
C-S	C[S](=O)=O + NCc1cc[c]cc1	3.631
C-C	CS(=O)(=O)c1cc[c]cc1 + [CH2]N	4.164
C-N	[CH2]c1ccc(S(C)(=O)=O)cc1 + [NH2]	3.179
C-H	[CH2]S(=O)(=O)c1ccc(CN)cc1 + [H]	4.522
C-H	CS(=O)(=O)c1[c]cc(CN)cc1 + [H]	4.945
C-H	CS(=O)(=O)c1c[c]c(CN)cc1 + [H]	4.901
C-H	CS(=O)(=O)c1ccc([CH]N)cc1 + [H]	3.412
N-H	CS(=O)(=O)c1ccc(C[NH])cc1 + [H]	4.342